**Deprotonation enthalpies (computed, gas phase, 298.15 K, ±0.02 eV)**

Nc1nccs1:

ion formed: atom; deprotonation enthalpy (eV)
- [NH-]c1nccs1: N; 15.368

O=C(O)c1csc(O)n1:

- O=C(O)c1csc([O-])n1: O; 13.694
- O=C([O-])c1csc(O)n1: O; 14.717